Relaxed molecules: calculated positions (pm); atoms in the order of the SMILES, hydrogens last

## N#C[C@H](C=O)CB(O)O

15
N#C[C@H](C=O)CB(O)O
N -43.0 228.8 -188.9
C -63.0 163.3 -95.8
C -89.7 81.3 22.4
C -4.3 126.8 140.9
O 5.5 59.8 240.2
C -72.3 -68.7 -4.7
B 75.9 -108.8 -42.3
O 171.7 -13.3 -31.8
O 112.2 -233.7 -83.1
H -193.1 101.6 52.1
H 44.6 225.0 131.7
H -101.3 -121.9 86.2
H -141.9 -99.5 -82.8
H 259.2 -44.9 -55.6
H 39.6 -295.8 -88.6

Bonds of each atom but hydrogen, with their lengths:
N1: C2 115.6
C2: N1 115.6, C3 146.3
C3: C2 146.3, C4 153.0, C6 153.4, H10 109.5
C4: C3 153.0, O5 120.2, H11 110.1
O5: C4 120.2
C6: C3 153.4, B7 158.1, H12 109.2, H13 109.1
B7: C6 158.1, O8 135.7, O9 136.3
O8: B7 135.7, H14 96.0
O9: B7 136.3, H15 95.7

## CS(=O)(=O)[C@H]1N[C@@H]1CCO

21
CS(=O)(=O)[C@H]1N[C@@H]1CCO
C 265.2 -75.5 -160.6
S 215.9 12.6 -16.0
O 257.3 148.8 -30.1
O 255.0 -64.6 98.7
C 39.9 7.3 -23.2
N -27.6 -109.0 34.3
C -30.7 19.7 106.4
C -162.8 91.1 118.6
C -261.3 62.7 6.0
O -307.8 -70.5 6.7
H 224.3 -176.1 -156.7
H 230.6 -21.6 -248.3
H 373.8 -78.5 -158.4
H -1.4 48.3 -114.4
H 42.0 -169.1 77.9
H 34.7 25.4 192.6
H -209.2 61.9 212.9
H -143.2 198.5 123.5
H -348.7 126.3 18.6
H -217.0 88.3 -90.9
H -229.0 -126.1 2.1

Bonds of each atom but hydrogen, with their lengths:
C1: S2 176.4, H11 108.7, H12 108.6, H13 108.7
S2: C1 176.4, O3 143.0, O4 143.7, C5 176.2
O3: S2 143.0
O4: S2 143.7
C5: S2 176.2, N6 146.2, C7 148.1, H14 108.2
N6: C5 146.2, C7 147.6, H15 101.8
C7: C5 148.1, N6 147.6, C8 150.7, H16 108.4
C8: C7 150.7, C9 152.3, H17 109.1, H18 109.3
C9: C8 152.3, O10 141.1, H19 108.8, H20 109.6
O10: C9 141.1, H21 96.6

## COP(=O)(OC)OCCCOC(C)=O

29
COP(=O)(OC)OCCCOC(C)=O
C 237.8 14.9 119.4
O 240.8 37.7 -22.6
P 113.4 4.0 -107.4
O 59.2 -130.8 -99.1
O 159.4 41.6 -252.6
C 219.7 168.9 -278.5
O 12.9 117.4 -60.5
C -127.7 102.7 -89.4
C -207.3 133.1 35.7
C -171.4 41.4 150.4
O -193.6 -93.5 107.4
C -107.4 -186.3 154.3
C -129.1 -318.3 87.8
O -23.2 -162.3 237.1
H 190.0 -80.1 142.2
H 183.6 96.0 167.8
H 340.9 14.5 152.5
H 320.4 171.0 -237.5
H 160.4 249.0 -234.9
H 223.1 179.8 -386.3
H -146.8 0.9 -122.8
H -152.4 172.5 -169.2
H -189.9 236.1 66.9
H -313.3 123.2 11.4
H -233.4 61.0 237.8
H -67.2 52.7 179.0
H -80.9 -312.8 -9.7
H -83.0 -396.5 147.1
H -235.1 -337.6 73.6

Bonds of each atom but hydrogen, with their lengths:
C1: O2 143.9, H15 108.8, H16 108.9, H17 108.3
O2: C1 143.9, P3 156.7
P3: O2 156.7, O4 145.5, O5 156.9, O7 158.6
O4: P3 145.5
O5: P3 156.9, C6 143.2
C6: O5 143.2, H18 108.7, H19 108.8, H20 108.4
O7: P3 158.6, C8 144.3
C8: O7 144.3, C9 151.4, H21 108.8, H22 108.9
C9: C8 151.4, C10 151.2, H23 109.0, H24 109.2
C10: C9 151.2, O11 143.3, H25 108.9, H26 108.6
O11: C10 143.3, C12 135.1
C12: O11 135.1, C13 149.4, O14 120.5
C13: C12 149.4, H27 108.9, H28 108.4, H29 108.7
O14: C12 120.5